**Computed bond dissociation enthalpies of CC(C)(C)c1nc2ccc(Cl)cc2[nH]1 (gas phase, 298.15 K, machine-learned potential, ±2 kJ/mol)**

bond: radicals formed | bond dissociation enthalpy (kJ/mol)
C-C: [CH3] (methyl radical) + C[C](C)c1nc2ccc(Cl)cc2[nH]1 | 314.7
C-C: C[C](C)C (tert-butyl radical) + Clc1ccc2n[c][nH]c2c1 | 446.3
C-Cl: CC(C)(C)c1nc2cc[c]cc2[nH]1 + [Cl] (chlorine atom) | 406.4
C-H: [CH2]C(C)(C)c1nc2ccc(Cl)cc2[nH]1 + [H] (hydrogen atom) | 425.9
C-H: CC(C)(C)c1nc2[c]cc(Cl)cc2[nH]1 + [H] (hydrogen atom) | 479.6
C-H: CC(C)(C)c1nc2c[c]c(Cl)cc2[nH]1 + [H] (hydrogen atom) | 479.9
C-H: CC(C)(C)c1nc2ccc(Cl)[c]c2[nH]1 + [H] (hydrogen atom) | 481.2
N-H: CC(C)(C)C1=Nc2ccc(Cl)cc2[N]1 + [H] (hydrogen atom) | 413.4